# Calculated bond lengths and angles (gas phase, atoms numbered as in the SMILES, hydrogens last)

## C[Si](C)(C)[C@@H]1C[C@@H](CCCO)[C@@H](F)C[C@@H]1Cl

bond,length (Å)
C1-Si2,1.868
Si2-C3,1.875
Si2-C4,1.872
Si2-C5,1.910
C5-C6,1.541
C6-C7,1.528
C7-C8,1.528
C8-C9,1.526
C9-C10,1.520
C10-O11,1.421
C7-C12,1.519
C12-F13,1.403
C12-C14,1.515
C14-C15,1.519
C15-Cl16,1.803
C15-C5,1.526

angle,value (degrees)
C1-Si2-C3,107.3
C1-Si2-C4,108.8
C1-Si2-C5,109.5
C3-Si2-C4,108.4
C3-Si2-C5,107.1
C4-Si2-C5,115.4
Si2-C5-C6,114.1
Si2-C5-C15,118.5
C6-C5-C15,107.1
C5-C6-C7,112.7
C6-C7-C8,112.8
C6-C7-C12,109.5
C8-C7-C12,110.7
C7-C8-C9,114.5

## C[Si](C)(C)[C@@H]1C[C@@H](CCO)[C@H]2CCNC[C@@H]2C1

bond,length (Å)
C1-Si2,1.871
Si2-C3,1.871
Si2-C4,1.871
Si2-C5,1.882
C5-C6,1.535
C6-C7,1.532
C7-C8,1.532
C8-C9,1.520
C9-O10,1.422
C7-C11,1.536
C11-C12,1.526
C12-C13,1.520
C13-N14,1.458
N14-C15,1.457
C15-C16,1.523
C16-C17,1.526
C17-C5,1.534
C16-C11,1.532

angle,value (degrees)
C1-Si2-C3,109.2
C1-Si2-C4,109.5
C1-Si2-C5,110.1
C3-Si2-C4,109.3
C3-Si2-C5,109.7
C4-Si2-C5,109.1
Si2-C5-C6,112.1
Si2-C5-C17,113.0
C6-C5-C17,109.3
C5-C6-C7,112.7
C6-C7-C8,112.8
C6-C7-C11,108.7
C8-C7-C11,113.0
C7-C8-C9,114.2

## C[Si](C)(C)[C@@H]1C[C@@H](CCO)C[C@H](C(F)(F)F)C1

bond,length (Å)
C1-Si2,1.870
Si2-C3,1.870
Si2-C4,1.870
Si2-C5,1.886
C5-C6,1.535
C6-C7,1.532
C7-C8,1.530
C8-C9,1.514
C9-O10,1.422
C7-C11,1.530
C11-C12,1.528
C12-C13,1.508
C13-F14,1.342
C13-F15,1.341
C13-F16,1.342
C12-C17,1.530
C17-C5,1.533

angle,value (degrees)
C1-Si2-C3,109.4
C1-Si2-C4,109.4
C1-Si2-C5,109.4
C3-Si2-C4,109.5
C3-Si2-C5,109.1
C4-Si2-C5,110.0
Si2-C5-C6,112.2
Si2-C5-C17,112.1
C6-C5-C17,110.3
C5-C6-C7,113.3
C6-C7-C8,111.1
C6-C7-C11,109.6
C8-C7-C11,113.6
C7-C8-C9,114.2

## C[Si](C)(C)[C@@H]1C[C@H](CCO)C[C@H](C(F)(F)F)C1

bond,length (Å)
C1-Si2,1.870
Si2-C3,1.870
Si2-C4,1.871
Si2-C5,1.885
C5-C6,1.532
C6-C7,1.528
C7-C8,1.526
C8-C9,1.514
C9-O10,1.423
C7-C11,1.526
C11-C12,1.527
C12-C13,1.508
C13-F14,1.341
C13-F15,1.341
C13-F16,1.342
C12-C17,1.528
C17-C5,1.532

angle,value (degrees)
C1-Si2-C3,109.4
C1-Si2-C4,109.5
C1-Si2-C5,109.2
C3-Si2-C4,109.5
C3-Si2-C5,109.4
C4-Si2-C5,109.9
Si2-C5-C6,112.6
Si2-C5-C17,112.2
C6-C5-C17,110.0
C5-C6-C7,112.6
C6-C7-C8,110.2
C6-C7-C11,110.3
C8-C7-C11,112.1
C7-C8-C9,114.7